# Enthalpies of homolysis, computed (isolated molecules, 298.15 K, machine-learned potential, ±2 kJ/mol)

## COC(=O)c1ccc2cc(NC(C)=O)oc2c1

{"bond": "C-O", "radicals_formed": "[CH3] + CC(=O)Nc1cc2ccc(C([O])=O)cc2o1", "enthalpy_of_homolysis_kj_per_mol": 364.4}
{"bond": "C-O", "radicals_formed": "C[O] + CC(=O)Nc1cc2ccc([C]=O)cc2o1", "enthalpy_of_homolysis_kj_per_mol": 419.4}
{"bond": "C-C", "radicals_formed": "CO[C]=O + CC(=O)Nc1cc2cc[c]cc2o1", "enthalpy_of_homolysis_kj_per_mol": 456.5}
{"bond": "C-N", "radicals_formed": "COC(=O)c1ccc2c[c]oc2c1 + CC([NH])=O", "enthalpy_of_homolysis_kj_per_mol": 497.8}
{"bond": "C-N", "radicals_formed": "COC(=O)c1ccc2cc([NH])oc2c1 + C[C]=O", "enthalpy_of_homolysis_kj_per_mol": 304.3}
{"bond": "C-C", "radicals_formed": "COC(=O)c1ccc2cc(N[C]=O)oc2c1 + [CH3]", "enthalpy_of_homolysis_kj_per_mol": 376.4}
{"bond": "C-H", "radicals_formed": "[CH2]OC(=O)c1ccc2cc(NC(C)=O)oc2c1 + [H]", "enthalpy_of_homolysis_kj_per_mol": 414.6}
{"bond": "C-H", "radicals_formed": "COC(=O)c1[c]cc2cc(NC(C)=O)oc2c1 + [H]", "enthalpy_of_homolysis_kj_per_mol": 477.1}
{"bond": "C-H", "radicals_formed": "COC(=O)c1c[c]c2cc(NC(C)=O)oc2c1 + [H]", "enthalpy_of_homolysis_kj_per_mol": 476.5}
{"bond": "C-H", "radicals_formed": "COC(=O)c1ccc2[c]c(NC(C)=O)oc2c1 + [H]", "enthalpy_of_homolysis_kj_per_mol": 509.6}
{"bond": "N-H", "radicals_formed": "COC(=O)c1ccc2cc([N]C(C)=O)oc2c1 + [H]", "enthalpy_of_homolysis_kj_per_mol": 367.5}
{"bond": "C-H", "radicals_formed": "[CH2]C(=O)Nc1cc2ccc(C(=O)OC)cc2o1 + [H]", "enthalpy_of_homolysis_kj_per_mol": 408.4}
{"bond": "C-H", "radicals_formed": "COC(=O)c1[c]c2oc(NC(C)=O)cc2cc1 + [H]", "enthalpy_of_homolysis_kj_per_mol": 485.1}

## COC(=O)c1ccc2cc(O)oc2c1

{"bond": "C-O", "radicals_formed": "[CH3] + [O]C(=O)c1ccc2cc(O)oc2c1", "enthalpy_of_homolysis_kj_per_mol": 365.0}
{"bond": "C-O", "radicals_formed": "C[O] + O=[C]c1ccc2cc(O)oc2c1", "enthalpy_of_homolysis_kj_per_mol": 419.4}
{"bond": "C-C", "radicals_formed": "CO[C]=O + Oc1cc2cc[c]cc2o1", "enthalpy_of_homolysis_kj_per_mol": 457.1}
{"bond": "C-O", "radicals_formed": "COC(=O)c1ccc2c[c]oc2c1 + [OH]", "enthalpy_of_homolysis_kj_per_mol": 502.3}
{"bond": "C-H", "radicals_formed": "[CH2]OC(=O)c1ccc2cc(O)oc2c1 + [H]", "enthalpy_of_homolysis_kj_per_mol": 414.6}
{"bond": "C-H", "radicals_formed": "COC(=O)c1[c]cc2cc(O)oc2c1 + [H]", "enthalpy_of_homolysis_kj_per_mol": 477.1}
{"bond": "C-H", "radicals_formed": "COC(=O)c1c[c]c2cc(O)oc2c1 + [H]", "enthalpy_of_homolysis_kj_per_mol": 476.4}
{"bond": "C-H", "radicals_formed": "COC(=O)c1ccc2[c]c(O)oc2c1 + [H]", "enthalpy_of_homolysis_kj_per_mol": 510.6}
{"bond": "O-H", "radicals_formed": "COC(=O)c1ccc2cc([O])oc2c1 + [H]", "enthalpy_of_homolysis_kj_per_mol": 291.0}
{"bond": "C-H", "radicals_formed": "COC(=O)c1[c]c2oc(O)cc2cc1 + [H]", "enthalpy_of_homolysis_kj_per_mol": 485.6}

## COC(=O)c1ccc2cc(S)oc2c1

{"bond": "C-O", "radicals_formed": "[CH3] + [O]C(=O)c1ccc2cc(S)oc2c1", "enthalpy_of_homolysis_kj_per_mol": 366.5}
{"bond": "C-O", "radicals_formed": "C[O] + O=[C]c1ccc2cc(S)oc2c1", "enthalpy_of_homolysis_kj_per_mol": 420.4}
{"bond": "C-C", "radicals_formed": "CO[C]=O + Sc1cc2cc[c]cc2o1", "enthalpy_of_homolysis_kj_per_mol": 453.8}
{"bond": "C-S", "radicals_formed": "COC(=O)c1ccc2c[c]oc2c1 + [SH]", "enthalpy_of_homolysis_kj_per_mol": 395.5}
{"bond": "C-H", "radicals_formed": "[CH2]OC(=O)c1ccc2cc(S)oc2c1 + [H]", "enthalpy_of_homolysis_kj_per_mol": 415.0}
{"bond": "C-H", "radicals_formed": "COC(=O)c1[c]cc2cc(S)oc2c1 + [H]", "enthalpy_of_homolysis_kj_per_mol": 478.1}
{"bond": "C-H", "radicals_formed": "COC(=O)c1c[c]c2cc(S)oc2c1 + [H]", "enthalpy_of_homolysis_kj_per_mol": 476.5}
{"bond": "C-H", "radicals_formed": "COC(=O)c1ccc2[c]c(S)oc2c1 + [H]", "enthalpy_of_homolysis_kj_per_mol": 508.8}
{"bond": "S-H", "radicals_formed": "COC(=O)c1ccc2cc([S])oc2c1 + [H]", "enthalpy_of_homolysis_kj_per_mol": 309.7}
{"bond": "C-H", "radicals_formed": "COC(=O)c1[c]c2oc(S)cc2cc1 + [H]", "enthalpy_of_homolysis_kj_per_mol": 486.1}

## COC(=O)c1ccc2cc(SC)oc2c1

{"bond": "C-O", "radicals_formed": "[CH3] + CSc1cc2ccc(C([O])=O)cc2o1", "enthalpy_of_homolysis_kj_per_mol": 365.0}
{"bond": "C-O", "radicals_formed": "C[O] + CSc1cc2ccc([C]=O)cc2o1", "enthalpy_of_homolysis_kj_per_mol": 419.5}
{"bond": "C-C", "radicals_formed": "CO[C]=O + CSc1cc2cc[c]cc2o1", "enthalpy_of_homolysis_kj_per_mol": 453.9}
{"bond": "C-S", "radicals_formed": "COC(=O)c1ccc2c[c]oc2c1 + C[S]", "enthalpy_of_homolysis_kj_per_mol": 392.3}
{"bond": "C-S", "radicals_formed": "COC(=O)c1ccc2cc([S])oc2c1 + [CH3]", "enthalpy_of_homolysis_kj_per_mol": 257.4}
{"bond": "C-H", "radicals_formed": "[CH2]OC(=O)c1ccc2cc(SC)oc2c1 + [H]", "enthalpy_of_homolysis_kj_per_mol": 414.6}
{"bond": "C-H", "radicals_formed": "COC(=O)c1[c]cc2cc(SC)oc2c1 + [H]", "enthalpy_of_homolysis_kj_per_mol": 477.7}
{"bond": "C-H", "radicals_formed": "COC(=O)c1c[c]c2cc(SC)oc2c1 + [H]", "enthalpy_of_homolysis_kj_per_mol": 476.0}
{"bond": "C-H", "radicals_formed": "COC(=O)c1ccc2[c]c(SC)oc2c1 + [H]", "enthalpy_of_homolysis_kj_per_mol": 504.3}
{"bond": "C-H", "radicals_formed": "[CH2]Sc1cc2ccc(C(=O)OC)cc2o1 + [H]", "enthalpy_of_homolysis_kj_per_mol": 399.9}
{"bond": "C-H", "radicals_formed": "COC(=O)c1[c]c2oc(SC)cc2cc1 + [H]", "enthalpy_of_homolysis_kj_per_mol": 485.3}

## COC(=O)c1ccc2cc([N+](=O)[O-])oc2c1

{"bond": "C-O", "radicals_formed": "[CH3] + [O]C(=O)c1ccc2cc([N+](=O)[O-])oc2c1", "enthalpy_of_homolysis_kj_per_mol": 371.4}
{"bond": "C-O", "radicals_formed": "C[O] + O=[C]c1ccc2cc([N+](=O)[O-])oc2c1", "enthalpy_of_homolysis_kj_per_mol": 423.7}
{"bond": "C-C", "radicals_formed": "CO[C]=O + O=[N+]([O-])c1cc2cc[c]cc2o1", "enthalpy_of_homolysis_kj_per_mol": 451.7}
{"bond": "C-H", "radicals_formed": "[CH2]OC(=O)c1ccc2cc([N+](=O)[O-])oc2c1 + [H]", "enthalpy_of_homolysis_kj_per_mol": 416.2}
{"bond": "C-H", "radicals_formed": "COC(=O)c1[c]cc2cc([N+](=O)[O-])oc2c1 + [H]", "enthalpy_of_homolysis_kj_per_mol": 479.9}
{"bond": "C-H", "radicals_formed": "COC(=O)c1c[c]c2cc([N+](=O)[O-])oc2c1 + [H]", "enthalpy_of_homolysis_kj_per_mol": 478.7}
{"bond": "C-H", "radicals_formed": "COC(=O)c1ccc2[c]c([N+](=O)[O-])oc2c1 + [H]", "enthalpy_of_homolysis_kj_per_mol": 511.7}
{"bond": "C-H", "radicals_formed": "COC(=O)c1[c]c2oc([N+](=O)[O-])cc2cc1 + [H]", "enthalpy_of_homolysis_kj_per_mol": 488.8}
{"bond": "C-N", "radicals_formed": "COC(=O)c1ccc2c[c]oc2c1 + O=[N+][O-]", "enthalpy_of_homolysis_kj_per_mol": 308.8}

## COC(=O)c1ccc2ccoc2c1

{"bond": "C-O", "radicals_formed": "[CH3] + [O]C(=O)c1ccc2ccoc2c1", "enthalpy_of_homolysis_kj_per_mol": 365.9}
{"bond": "C-O", "radicals_formed": "C[O] + O=[C]c1ccc2ccoc2c1", "enthalpy_of_homolysis_kj_per_mol": 419.9}
{"bond": "C-C", "radicals_formed": "CO[C]=O + [c]1ccc2ccoc2c1", "enthalpy_of_homolysis_kj_per_mol": 454.0}
{"bond": "C-H", "radicals_formed": "[CH2]OC(=O)c1ccc2ccoc2c1 + [H]", "enthalpy_of_homolysis_kj_per_mol": 414.8}
{"bond": "C-H", "radicals_formed": "COC(=O)c1[c]cc2ccoc2c1 + [H]", "enthalpy_of_homolysis_kj_per_mol": 478.0}
{"bond": "C-H", "radicals_formed": "COC(=O)c1c[c]c2ccoc2c1 + [H]", "enthalpy_of_homolysis_kj_per_mol": 475.8}
{"bond": "C-H", "radicals_formed": "COC(=O)c1ccc2[c]coc2c1 + [H]", "enthalpy_of_homolysis_kj_per_mol": 503.6}
{"bond": "C-H", "radicals_formed": "COC(=O)c1ccc2c[c]oc2c1 + [H]", "enthalpy_of_homolysis_kj_per_mol": 500.0}
{"bond": "C-H", "radicals_formed": "COC(=O)c1[c]c2occc2cc1 + [H]", "enthalpy_of_homolysis_kj_per_mol": 485.5}